Isomers, computed (isolated molecules, 298.15 K)

**C14H13Cl (±3 kJ/mol)**

isomer: ΔH relative to the lowest isomer listed (kJ/mol)
CCc1cccc(-c2ccc(Cl)cc2)c1: 0.0
ClCCc1cccc(-c2ccccc2)c1: 2.4
ClCc1ccc(Cc2ccccc2)cc1: 17.2
ClCC(c1ccccc1)c1ccccc1: 21.3
CC#C[C@H]1CCC=C1c1ccc(Cl)cc1: 207.4

**C17H15F (±1.2 kJ/mol)**

Fc1ccc(/C(=C\c2ccccc2)C2CC2)cc1: 0.0
Fc1ccc(/C(=C/c2ccccc2)C2CC2)cc1: 2.1

**C5H11BrN2O (±1.7 kJ/mol)**

NCC[C@H](CBr)C(N)=O: 0.0
CC(=O)NC[C@H](Br)CN: 0.3
CCCNC(=O)[C@H](N)Br: 7.4
CN(C)[C@H](Br)CC(N)=O: 21.2
CN(C)CC(=O)NCBr: 63.5
CN(C)CNC(=O)CBr: 67.9

**C13H13NO2 (±3 kJ/mol)**

C=C[C@H](Cc1ccccc1)OC(=O)CC#N: 0.0
C#CC/C(O)=C/C(=O)Cc1ccc(N)cc1: 98.8

**C9H13F3N4 (±1.1 kJ/mol)**

FC(F)(F)[C@@H]1CC[C@@H](Nc2nnc[nH]2)CC1: 0.0
FC(F)(F)[C@@H]1CC[C@H](Nc2nnc[nH]2)CC1: 2.8

**C13H10F3NO (±3 kJ/mol)**

FC(F)(F)c1ccc(C/N=C/c2ccco2)cc1: 0.0
C=CO[C@H](/C=C/C(F)(F)F)c1ccc(C#N)cc1: 55.8
C=CO[C@H](/C=C\C#N)c1ccc(C(F)(F)F)cc1: 55.9
C=C[C@H](O/C=C/C(F)(F)F)c1ccc(C#N)cc1: 56.0